**Reaction energies (calculated, gas phase, 298.15 K, from a machine-learned potential, ±0.8 kcal/mol)**

reaction: type | ΔH (kcal/mol) | Gibbs energy of reaction (kcal/mol)
CS(=O)(=O)c1cccc(C(=O)OCN)c1 + chlorine, ClCl → CS(=O)(=O)c1ccc(Cl)c(C(=O)OCN)c1 + hydrogen chloride, Cl: chlorination of the aromatic ring | -23.5 | -23.0
CS(=O)(=O)c1cccc(C(=O)OCN)c1 + chlorine, ClCl → NCOC(=O)c1cccc(S(=O)(=O)CCl)c1 + hydrogen chloride, Cl: chlorination of a saturated carbon | -24.5 | -23.2
CS(=O)(=O)c1cccc(C(=O)OCN)c1 + methane, C → Cc1cccc(S(C)(=O)=O)c1 + NCOC=O: exchange of groups with methane | 9.2 | 6.1
CS(=O)(=O)c1cccc(C(=O)OCN)c1 + nitric acid, O[N+](=O)[O-] → CS(=O)(=O)c1cc(C(=O)OCN)cc([N+](=O)[O-])c1 + water, O: nitration of the aromatic ring with nitric acid | -27.1 | -25.6
C=Cc1ccc(C(=O)O)s1 + hydrogen bromide, Br → O=C(O)c1ccc(CCBr)s1: addition of hydrogen bromide to the C=C bond | -13.7 | -3.2
C=Cc1ccc(C(=O)O)s1 + hydrogen chloride, Cl → O=C(O)c1ccc(CCCl)s1: addition of hydrogen chloride to the C=C bond | -11.5 | -1.2
C=Cc1ccc(C(=O)O)s1 + water, O → O=C(O)c1ccc(CCO)s1: addition of water to the C=C bond | -6.8 | 4.5
C=Cc1ccc(C(=O)O)s1 + nitric acid, O[N+](=O)[O-] → C=Cc1sc(C(=O)O)cc1[N+](=O)[O-] + water, O: nitration of the aromatic ring with nitric acid | -26.2 | -24.8